Electron affinities of radicals, computed (gas phase, 298.15 K, ±3 kJ/mol)

| radical | anion | electron affinity (kJ/mol) |
| --- | --- | --- |
| [CH2]C(=O)c1ccc2ccc(C(C)(C)C)cc2n1 | [CH2-]C(=O)c1ccc2ccc(C(C)(C)C)cc2n1 | 201 |